Conformers of NC(=O)CNS(=O)(=O)c1cccc(O)c1 (calculated, isolated molecules, atoms numbered as in the SMILES, hydrogens last, machine-learned potential, ±0.4 kJ/mol)

conformer	shape	relative energy (kJ/mol)
1	H16-N1-C2-O3 -5°; N1-C2-C4-N5 -162°; C2-C4-N5-S6 95°; C4-N5-S6-O7 -176°; N5-S6-C9-C10 -85°	0.0
2	H16-N1-C2-O3 -4°; N1-C2-C4-N5 -162°; C2-C4-N5-S6 101°; C4-N5-S6-O7 58°; N5-S6-C9-C10 -72°	0.3
3	H16-N1-C2-O3 -7°; N1-C2-C4-N5 38°; C2-C4-N5-S6 -93°; C4-N5-S6-O7 36°; N5-S6-C9-C10 97°; hydrogen bond N1-H···O7 2.03 Å	1.4
4	H16-N1-C2-O3 7°; N1-C2-C4-N5 -38°; C2-C4-N5-S6 93°; C4-N5-S6-O7 -37°; N5-S6-C9-C10 70°; hydrogen bond N1-H···O7 2.03 Å	1.9
5	H16-N1-C2-O3 -165°; N1-C2-C4-N5 38°; C2-C4-N5-S6 -93°; C4-N5-S6-O7 167°; N5-S6-C9-C10 103°; hydrogen bond N1-H···O8 2.04 Å	3.0